Conformers (computed, isolated molecules, atoms numbered as in the SMILES, hydrogens last, machine-learned potential, ±0.4 kJ/mol)

CCC(CC)(OC)OC

{"conformer": "1", "shape": "C1-C2-C3-C4 60°; C2-C3-C4-C5 60°; C2-C3-O6-C7 -56°; C2-C3-O8-C9 -180°", "delta_e_kj_per_mol": 0.0}
{"conformer": "2", "shape": "C1-C2-C3-C4 -152°; C2-C3-C4-C5 70°; C2-C3-O6-C7 -57°; C2-C3-O8-C9 179°", "delta_e_kj_per_mol": 12.8}
{"conformer": "3", "shape": "C1-C2-C3-C4 174°; C2-C3-C4-C5 66°; C2-C3-O6-C7 64°; C2-C3-O8-C9 177°", "delta_e_kj_per_mol": 16.0}
{"conformer": "4", "shape": "C1-C2-C3-C4 -55°; C2-C3-C4-C5 -57°; C2-C3-O6-C7 -166°; C2-C3-O8-C9 -146°", "delta_e_kj_per_mol": 20.9}
{"conformer": "5", "shape": "C1-C2-C3-C4 -154°; C2-C3-C4-C5 -154°; C2-C3-O6-C7 -57°; C2-C3-O8-C9 -176°", "delta_e_kj_per_mol": 22.8}

CCC(CCCO)(OC)OC

{"conformer": "1", "shape": "C1-C2-C3-C4 59°; C2-C3-C4-C5 60°; C3-C4-C5-C6 172°; C4-C5-C6-O7 63°; C5-C6-O7-H23 -67°", "delta_e_kj_per_mol": 0.0}
{"conformer": "2", "shape": "C1-C2-C3-C4 59°; C2-C3-C4-C5 60°; C3-C4-C5-C6 172°; C4-C5-C6-O7 177°; C5-C6-O7-H23 61°", "delta_e_kj_per_mol": 0.7}
{"conformer": "3", "shape": "C1-C2-C3-C4 53°; C2-C3-C4-C5 56°; C3-C4-C5-C6 179°; C4-C5-C6-O7 64°; C5-C6-O7-H23 -180°", "delta_e_kj_per_mol": 1.7}
{"conformer": "4", "shape": "C1-C2-C3-C4 -59°; C2-C3-C4-C5 -50°; C3-C4-C5-C6 -65°; C4-C5-C6-O7 -179°; C5-C6-O7-H23 60°", "delta_e_kj_per_mol": 6.1}
{"conformer": "5", "shape": "C1-C2-C3-C4 -63°; C2-C3-C4-C5 -64°; C3-C4-C5-C6 98°; C4-C5-C6-O7 66°; C5-C6-O7-H23 -62°", "delta_e_kj_per_mol": 8.0}

CCC(CCCl)(OC)OC

{"conformer": "1", "shape": "C1-C2-C3-C4 -53°; C2-C3-C4-C5 -56°; C3-C4-C5-Cl6 -178°; C2-C3-O7-C8 -179°; C2-C3-O9-C10 -56°", "delta_e_kj_per_mol": 0.0}
{"conformer": "2", "shape": "C1-C2-C3-C4 69°; C2-C3-C4-C5 -148°; C3-C4-C5-Cl6 -176°; C2-C3-O7-C8 -177°; C2-C3-O9-C10 -59°", "delta_e_kj_per_mol": 6.6}
{"conformer": "3", "shape": "C1-C2-C3-C4 68°; C2-C3-C4-C5 175°; C3-C4-C5-Cl6 -180°; C2-C3-O7-C8 -56°; C2-C3-O9-C10 -61°", "delta_e_kj_per_mol": 10.4}
{"conformer": "4", "shape": "C1-C2-C3-C4 -58°; C2-C3-C4-C5 -44°; C3-C4-C5-Cl6 -68°; C2-C3-O7-C8 -180°; C2-C3-O9-C10 -53°", "delta_e_kj_per_mol": 12.6}
{"conformer": "5", "shape": "C1-C2-C3-C4 -154°; C2-C3-C4-C5 -62°; C3-C4-C5-Cl6 85°; C2-C3-O7-C8 -180°; C2-C3-O9-C10 -55°", "delta_e_kj_per_mol": 16.3}

CCC(CCl)(OC)OC

{"conformer": "1", "shape": "C1-C2-C3-C4 59°; C2-C3-C4-Cl5 62°; C2-C3-O6-C7 -58°; C2-C3-O8-C9 -175°", "delta_e_kj_per_mol": 0.0}
{"conformer": "2", "shape": "C1-C2-C3-C4 154°; C2-C3-C4-Cl5 -69°; C2-C3-O6-C7 57°; C2-C3-O8-C9 176°", "delta_e_kj_per_mol": 10.6}
{"conformer": "3", "shape": "C1-C2-C3-C4 70°; C2-C3-C4-Cl5 -166°; C2-C3-O6-C7 -60°; C2-C3-O8-C9 -180°", "delta_e_kj_per_mol": 15.6}
{"conformer": "4", "shape": "C1-C2-C3-C4 -151°; C2-C3-C4-Cl5 -53°; C2-C3-O6-C7 -54°; C2-C3-O8-C9 179°", "delta_e_kj_per_mol": 17.5}
{"conformer": "5", "shape": "C1-C2-C3-C4 -59°; C2-C3-C4-Cl5 -42°; C2-C3-O6-C7 66°; C2-C3-O8-C9 63°", "delta_e_kj_per_mol": 20.0}

CCC(CSC)(OC)OC

{"conformer": "1", "shape": "C1-C2-C3-C4 -52°; C2-C3-C4-S5 -50°; C3-C4-S5-C6 -82°; C2-C3-O7-C8 -179°; C2-C3-O9-C10 -55°", "delta_e_kj_per_mol": 0.0}
{"conformer": "2", "shape": "C1-C2-C3-C4 65°; C2-C3-C4-S5 65°; C3-C4-S5-C6 -98°; C2-C3-O7-C8 -175°; C2-C3-O9-C10 -59°", "delta_e_kj_per_mol": 2.3}
{"conformer": "3", "shape": "C1-C2-C3-C4 -52°; C2-C3-C4-S5 -56°; C3-C4-S5-C6 170°; C2-C3-O7-C8 -54°; C2-C3-O9-C10 180°", "delta_e_kj_per_mol": 6.0}
{"conformer": "4", "shape": "C1-C2-C3-C4 65°; C2-C3-C4-S5 59°; C3-C4-S5-C6 -96°; C2-C3-O7-C8 56°; C2-C3-O9-C10 -178°", "delta_e_kj_per_mol": 8.8}
{"conformer": "5", "shape": "C1-C2-C3-C4 152°; C2-C3-C4-S5 -72°; C3-C4-S5-C6 170°; C2-C3-O7-C8 57°; C2-C3-O9-C10 178°", "delta_e_kj_per_mol": 10.0}

CCC(Cc1ccc(Cl)cc1)(OC)OC

{"conformer": "1", "shape": "C1-C2-C3-C4 -60°; C2-C3-C4-C5 -50°; C3-C4-C5-C6 127°; C2-C3-O12-C13 57°; C2-C3-O14-C15 -179°", "delta_e_kj_per_mol": 0.0}
{"conformer": "2", "shape": "C1-C2-C3-C4 59°; C2-C3-C4-C5 49°; C3-C4-C5-C6 -116°; C2-C3-O12-C13 180°; C2-C3-O14-C15 56°", "delta_e_kj_per_mol": 1.3}
{"conformer": "3", "shape": "C1-C2-C3-C4 -76°; C2-C3-C4-C5 56°; C3-C4-C5-C6 -111°; C2-C3-O12-C13 58°; C2-C3-O14-C15 180°", "delta_e_kj_per_mol": 6.5}
{"conformer": "4", "shape": "C1-C2-C3-C4 63°; C2-C3-C4-C5 179°; C3-C4-C5-C6 -113°; C2-C3-O12-C13 -57°; C2-C3-O14-C15 171°", "delta_e_kj_per_mol": 9.6}
{"conformer": "5", "shape": "C1-C2-C3-C4 -174°; C2-C3-C4-C5 -56°; C3-C4-C5-C6 103°; C2-C3-O12-C13 -167°; C2-C3-O14-C15 -60°", "delta_e_kj_per_mol": 16.0}